Computed positions (Å), relaxed molecules. Atoms in no particular order

Positions:
C1 0.804 0.690 -0.359
C2 2.000 -0.131 -0.741
C3 -0.912 -0.253 1.359
H4 2.862 0.135 -0.126
C5 0.326 0.477 1.029
H6 1.115 0.436 1.776
O7 -1.504 -2.134 -0.019
H8 2.263 0.021 -1.785
C9 -1.830 -0.789 0.299
H10 -0.625 2.150 -0.846
C11 0.217 1.563 -1.179
H12 -0.682 -2.124 -0.512
H13 -1.797 -0.144 -0.578
O14 -0.838 1.170 1.468
H15 -0.943 -0.777 2.308
H16 1.817 -1.196 -0.580
H17 0.584 1.708 -2.186
H18 -2.852 -0.804 0.676

SMILES: C=C(C)[C@H]1O[C@H]1CO

Positions:
C1 0.479 0.803 0.243
F2 -2.262 0.832 0.911
H3 1.012 -2.066 1.130
C4 1.282 -1.341 0.368
H5 2.218 -0.856 0.661
H6 1.465 1.237 0.389
F7 -1.939 0.815 -1.215
C8 -1.747 1.506 -0.104
H9 0.463 -2.785 -1.298
S10 1.661 -2.205 -1.176
N11 0.183 -0.413 0.207
O12 -0.430 1.816 0.094
F13 -2.385 2.658 -0.210

SMILES: FC(F)(F)O/C=N/CS